Relaxed molecules: calculated positions (Å); atoms in the order of the SMILES, hydrogens last

## S/N=C\C=C/c1ccccc1

Bonds of each atom but hydrogen, with their lengths:
S1: N2 1.699, H12 1.335
N2: S1 1.699, C3 1.287
C3: N2 1.287, C4 1.454, H13 1.086
C4: C3 1.454, C5 1.348, H14 1.083
C5: C4 1.348, C6 1.467, H15 1.084
C6: C5 1.467, C7 1.398, C11 1.400
C7: C6 1.398, C8 1.389, H16 1.082
C8: C7 1.389, C9 1.391, H17 1.081
C9: C8 1.391, C10 1.391, H18 1.080
C10: C9 1.391, C11 1.388, H19 1.081
C11: C6 1.400, C10 1.388, H20 1.082

20
S/N=C\C=C/c1ccccc1
S 4.107 2.111 0.501
N 3.372 0.918 -0.460
C 2.091 0.807 -0.405
C 1.165 1.655 0.328
C -0.134 1.376 0.554
C -0.840 0.129 0.238
C -0.241 -1.127 0.368
C -0.946 -2.283 0.057
C -2.263 -2.203 -0.384
C -2.878 -0.960 -0.495
C -2.175 0.194 -0.177
H 5.330 1.881 0.019
H 1.677 0.015 -1.022
H 1.546 2.614 0.658
H -0.739 2.153 1.007
H 0.770 -1.200 0.746
H -0.471 -3.247 0.170
H -2.809 -3.103 -0.624
H -3.905 -0.891 -0.824
H -2.656 1.160 -0.259

## COC(=O)C[C@H](C)Cl

Bonds of each atom but hydrogen, with their lengths:
C1: O2 1.433, H9 1.086, H10 1.083, H11 1.087
O2: C1 1.433, C3 1.340
C3: O2 1.340, O4 1.206, C5 1.507
O4: C3 1.206
C5: C3 1.507, C6 1.516, H12 1.092, H13 1.090
C6: C5 1.516, C7 1.512, Cl8 1.798, H14 1.086
C7: C6 1.512, H15 1.090, H16 1.087, H17 1.089
Cl8: C6 1.798

17
COC(=O)C[C@H](C)Cl
C 2.646 0.686 1.335
O 1.697 -0.300 0.910
C 0.801 0.140 0.016
O 0.765 1.274 -0.392
C -0.117 -0.972 -0.421
C -1.348 -0.444 -1.132
C -2.300 0.288 -0.213
Cl -2.198 -1.841 -1.879
H 3.219 1.048 0.486
H 3.289 0.181 2.045
H 2.135 1.524 1.803
H 0.456 -1.620 -1.087
H -0.395 -1.575 0.443
H -1.050 0.193 -1.960
H -2.624 -0.366 0.596
H -3.179 0.624 -0.758
H -1.798 1.158 0.208